**Geometry and vibrations (calculated, gas phase, Å, at the energy minimum)**

C=C(CO/C=C/CC)[N+](=O)[O-], C7H11NO3

Vibrational wavenumbers, cm⁻¹: 41, 49, 63, 93, 115, 157, 206, 250, 283, 306, 365, 382, 412, 439, 541, 619, 648, 717, 785, 822, 834, 893, 931, 958, 959, 974, 1011, 1057, 1060, 1098, 1162, 1214, 1235, 1264, 1291, 1318, 1360, 1384, 1385, 1404, 1415, 1440, 1492, 1506, 1508, 1514, 1590, 1708, 1725, 3029, 3032, 3038, 3070, 3073, 3115, 3120, 3178, 3186, 3201, 3293
Zero-point energy: 112.0 kcal/mol
Entropy at 298.15 K (vibrations below 60 cm^-1 counted as 60): 455.4 J/(mol K)
Rotational constants (GHz): 2.716, 0.415, 0.370

22
C7H11NO3
C 1.914 -1.938 0.597
H 3.850 -2.286 1.296
H -0.077 -1.190 0.776
C -1.787 2.150 -1.056
H -3.663 3.079 -0.478
H -1.215 3.080 -1.037
H -2.708 2.470 0.877
C 0.793 -1.067 0.127
N 1.577 -3.367 0.627
H 0.491 -1.352 -0.884
H -1.327 0.016 -0.696
H -3.588 1.348 -0.156
H 3.374 -0.507 0.952
H -2.118 2.008 -2.087
C 3.126 -1.556 0.973
H 0.798 2.188 -0.197
O 2.412 -4.166 1.013
O 1.256 0.262 0.154
C -3.010 2.272 -0.150
C 0.355 1.203 -0.247
O 0.446 -3.658 0.251
C -0.899 1.010 -0.658

C=C(CO/C=C/CC)c1ccc([N+](=O)[O-])cc1, C13H15NO3

Vibrational wavenumbers, cm⁻¹: 22, 27, 43, 60, 74, 103, 113, 123, 170, 190, 235, 262, 277, 294, 319, 354, 417, 421, 446, 461, 496, 538, 587, 597, 640, 664, 698, 729, 772, 783, 784, 818, 846, 869, 878, 930, 938, 960, 979, 984, 996, 1007, 1033, 1039, 1055, 1097, 1129, 1131, 1142, 1162, 1207, 1225, 1262, 1289, 1312, 1317, 1343, 1352, 1359, 1384, 1386, 1405, 1414, 1433, 1464, 1492, 1506, 1513, 1519, 1539, 1581, 1647, 1649, 1687, 1707, 2999, 3029, 3036, 3058, 3070, 3112, 3120, 3156, 3174, 3194, 3202, 3205, 3234, 3235, 3246
Zero-point energy: 162.6 kcal/mol
Entropy at 298.15 K (vibrations below 60 cm^-1 counted as 60): 548.4 J/(mol K)
Rotational constants (GHz): 0.957, 0.178, 0.155

32
C13H15NO3
H -3.637 -0.363 -2.872
O -0.170 -0.549 -1.035
H 0.026 1.451 -0.587
C 0.346 0.135 1.908
C 2.527 -0.878 1.945
H 3.915 0.522 0.066
C 1.110 -1.009 3.855
N 0.873 -1.471 5.227
C 0.624 0.623 -0.985
C 1.558 -0.133 1.263
H -4.018 0.927 -4.996
H 3.196 0.960 -1.576
O 1.771 -2.089 5.780
C 1.811 0.358 -0.109
H 3.448 -1.140 1.445
H -2.561 1.866 -4.681
H -1.282 1.562 -2.366
H 0.951 0.902 -1.990
C -1.351 -0.436 -1.698
C -3.041 0.901 -4.515
C -1.842 0.636 -2.324
H -0.432 0.681 1.396
C 0.116 -0.295 3.207
H -2.437 0.140 -5.006
C -3.168 0.610 -3.022
H 3.054 -1.895 3.774
C 2.315 -1.316 3.242
H -0.813 -0.089 3.714
H -1.892 -1.371 -1.662
C 3.042 0.619 -0.562
O -0.208 -1.210 5.734
H -3.833 1.350 -2.570